**Computed electron affinities of radicals (gas phase, 298.15 K, from a machine-learned potential, ±0.4 kcal/mol)**

| radical | anion | electron affinity (kcal/mol) |
| --- | --- | --- |
| [O]OCC=Cc1ccc(Cl)cc1 | [O-]OCC=Cc1ccc(Cl)cc1 | 38.1 |
| [C]#CC=CCS | [C-]#CC=CCS | 76.4 |
| C#CC=CC[S] | C#CC=CC[S-] | 53.5 |
| [C]#CCC=CCS | [C-]#CCC=CCS | 70.8 |
| C#CCC=CC[S] | C#CCC=CC[S-] | 50.7 |
| [CH2]C(=O)NC=CCS | [CH2-]C(=O)NC=CCS | 46.7 |
| CC(=O)[N]C=CCS | CC(=O)[N-]C=CCS | 62.5 |
| CC(=O)NC=CC[S] | CC(=O)NC=CC[S-] | 61.7 |
| [CH2]C(=O)OC=CCS | [CH2-]C(=O)OC=CCS | 52.9 |
| CC(=O)OC=CC[S] | CC(=O)OC=CC[S-] | 52.0 |
| CC(C)C=CC[S] | CC(C)C=CC[S-] | 48.5 |
| CCC=CC[S] | CCC=CC[S-] | 48.1 |
| COCC=CC[S] | COCC=CC[S-] | 52.8 |